# Reaction enthalpies from bond strengths, computed (isolated molecules, 298.15 K, bond dissociation enthalpies in kcal/mol, machine-learned potential, ±0.5 kcal/mol)

CC(O)CS(C)(=O)=O + bromine (BrBr) -> CS(=O)(=O)CC(O)Br + bromomethane (CBr): ΔH -4.6 kcal/mol
  broken: C-C in CC(O)CS(C)(=O)=O 84.7, Br-Br in bromine (BrBr) 46.0
  formed: C-Br in CS(=O)(=O)CC(O)Br 65.1, C-Br in bromomethane (CBr) 70.2

CC(C)CC(O)CCl + methane (C) -> CC(O)CCl + isobutane (CC(C)C): ΔH 2.3 kcal/mol
  broken: C-C in CC(C)CC(O)CCl 86.1, C-H in methane (C) 104.7
  formed: C-C in CC(O)CCl 86.7, C-H in isobutane (CC(C)C) 101.8

NC(Br)CCS + ammonia (N) -> NC(N)Br + CCS: ΔH 6.3 kcal/mol
  broken: C-C in NC(Br)CCS 88.6, N-H in ammonia (N) 107.2
  formed: C-N in NC(N)Br 88.9, C-H in CCS 100.6